Conformers of C#CC[C@H](C#N)C(C)C, calculated (isolated molecules, atoms numbered as in the SMILES, hydrogens last, machine-learned potential, ±0.004 eV):

conformer	shape	ΔE (eV)
1	C2-C3-C4-C5 -177°; C3-C4-C7-C8 61°	0.000
2	C2-C3-C4-C5 69°; C3-C4-C7-C8 -177°	0.038
3	C2-C3-C4-C5 -66°; C3-C4-C7-C8 61°	0.042
4	C2-C3-C4-C5 -64°; C3-C4-C7-C8 -68°	0.081
5	C2-C3-C4-C5 -152°; C3-C4-C7-C8 -179°	0.095